Conformers (computed, isolated molecules, atoms numbered as in the SMILES, hydrogens last, from a machine-learned potential, ±0.004 eV)

C#CC[C@H](O)[S@](C)=O

conformer	shape	energy above the lowest (eV)
1	C2-C3-C4-O5 -174°; C3-C4-O5-H13 -86°; C3-C4-S6-C7 -166°; hydrogen bond O5-H···O8 1.95 Å	0.000
2	C2-C3-C4-O5 -179°; C3-C4-O5-H13 -151°; C3-C4-S6-C7 -103°; hydrogen bond O5-H···O8 1.93 Å	0.058
3	C2-C3-C4-O5 -64°; C3-C4-O5-H13 -81°; C3-C4-S6-C7 -167°; hydrogen bond O5-H···O8 2.02 Å	0.065
4	C2-C3-C4-O5 63°; C3-C4-O5-H13 -93°; C3-C4-S6-C7 -154°; hydrogen bond O5-H···O8 1.91 Å	0.101
5	C2-C3-C4-O5 -72°; C3-C4-O5-H13 -162°; C3-C4-S6-C7 -89°; hydrogen bond O5-H···O8 2.10 Å	0.147

C#CC[C@H](O)[S@@](C)=O

conformer	shape	energy above the lowest (eV)
1	C2-C3-C4-O5 173°; C3-C4-O5-H13 -160°; C3-C4-S6-C7 49°; hydrogen bond O5-H···O8 1.96 Å	0.000
2	C2-C3-C4-O5 50°; C3-C4-O5-H13 -42°; C3-C4-S6-C7 -167°	0.067
3	C2-C3-C4-O5 -75°; C3-C4-O5-H13 -165°; C3-C4-S6-C7 54°; hydrogen bond O5-H···O8 2.08 Å	0.082
4	C2-C3-C4-O5 49°; C3-C4-O5-H13 -170°; C3-C4-S6-C7 62°; hydrogen bond O5-H···O8 2.09 Å	0.117
5	C2-C3-C4-O5 -58°; C3-C4-O5-H13 43°; C3-C4-S6-C7 -175°	0.131

CC(=O)c1cccc(/C=C\c2ccsn2)c1Cl

conformer	shape	energy above the lowest (eV)
1	C1-C2-C4-C5 -140°; C7-C8-C9-C10 -53°; C9-C10-C11-C12 -26°	0.000
2	C1-C2-C4-C5 142°; C7-C8-C9-C10 -53°; C9-C10-C11-C12 -26°	0.006
3	C1-C2-C4-C5 -138°; C7-C8-C9-C10 -104°; C9-C10-C11-C12 11°	0.046

C1CC[C@H]2c3snnc3C[C@@H]2C1

conformer	shape	energy above the lowest (eV)
1	C5 on C4 equatorial; C10 on C11 equatorial	0.000
2	differs in other angles	0.209

N[C@H](OC(F)(F)F)c1c(Cl)ccc2cccnc12

conformer	shape	energy above the lowest (eV)
1	H19-N1-C2-O3 -70°; N1-C2-O3-C4 60°; C2-O3-C4-F5 163°; N1-C2-C8-C9 -130°; hydrogen bond N1-H···N17 2.14 Å	0.000
2	H19-N1-C2-O3 60°; N1-C2-O3-C4 149°; C2-O3-C4-F5 59°; N1-C2-C8-C9 65°	0.022
3	H19-N1-C2-O3 73°; N1-C2-O3-C4 -66°; C2-O3-C4-F5 -64°; N1-C2-C8-C9 -144°; hydrogen bond N1-H···N17 2.06 Å	0.109
4	H19-N1-C2-O3 -156°; N1-C2-O3-C4 97°; C2-O3-C4-F5 -56°; N1-C2-C8-C9 -127°; hydrogen bond N1-H···N17 2.19 Å	0.139
5	H19-N1-C2-O3 -158°; N1-C2-O3-C4 142°; C2-O3-C4-F5 -58°; N1-C2-C8-C9 -125°; hydrogen bond N1-H···N17 2.20 Å	0.150

FC(F)(F)c1ccc([C@H]2CO2)[nH]1

conformer	shape	energy above the lowest (eV)
1	F1-C2-C5-C6 131°; C7-C8-C9-C10 126°	0.000
2	F1-C2-C5-C6 14°; C7-C8-C9-C10 -53°	0.105